Geometry of CS(=O)(=O)[C@@H]1CC[C@H](Oc2ccccc2)CC1, C13H18O3S (computed, gas phase, Å, at the energy minimum)

Rotational constants (GHz): 1.295, 0.181, 0.177

35
C13H18O3S
C -2.98 4.19 1.40
H -3.50 5.14 1.44
H 1.45 0.48 0.37
H 0.52 1.61 -0.61
C 0.68 0.55 -0.40
C -0.59 -0.09 0.15
H -1.27 -1.99 0.87
C 1.12 -0.17 -1.67
H 3.09 -3.98 -1.93
H -0.71 -2.35 -1.48
S 2.88 -1.99 -0.67
H 1.44 -2.15 -2.45
H 2.03 0.27 -2.07
H -1.73 2.00 -0.86
C 3.12 -3.73 -0.87
C 0.11 -2.31 -0.75
O 3.89 -1.32 -1.44
H 2.38 -4.28 -0.30
H 4.11 -3.92 -0.47
H 0.34 -0.05 -2.44
C -1.65 1.74 1.29
C -2.64 3.52 2.57
H -2.90 3.95 3.53
H 0.40 -1.60 1.27
H 0.32 -3.35 -0.49
H -2.90 4.14 -0.74
H -1.71 1.77 3.42
C -2.65 3.63 0.18
C -1.98 2.41 0.11
C -1.98 2.31 2.52
C -0.35 -1.55 0.48
C 1.30 -1.68 -1.47
O 2.77 -1.73 0.74
H -1.40 -0.02 -0.60
O -1.02 0.54 1.35